# Calculated reaction enthalpies from bond strengths (isolated molecules, 298.15 K, bond dissociation enthalpies in kJ/mol, machine-learned potential, ±2 kJ/mol)

CC(=O)NC(Br)CCF + chloromethane (CCl) → CC(=O)NC(C)Br + FCCCl; broken C-C in CC(=O)NC(Br)CCF 373.5, C-Cl in chloromethane (CCl) 349.7; formed C-C in CC(=O)NC(C)Br 366.8, C-Cl in FCCCl 352.2; ΔH 723.2 - 719.0 = 4.2 kJ/mol

OCN1CCC(Br)C1 + methane (C) → bromomethane (CBr) + OCN1CCCC1; broken Br-C in OCN1CCC(Br)C1 286.6, C-H in methane (C) 438.0; formed Br-C in bromomethane (CBr) 293.5, C-H in OCN1CCCC1 408.1; ΔH 724.6 - 701.6 = 23.0 kJ/mol

COC(=O)COc1cccc(C(=O)OC)c1 + methane (C) → dimethyl ether (COC) + COC(=O)c1cccc(OCC=O)c1; broken O-C in COC(=O)COc1cccc(C(=O)OC)c1 418.5, C-H in methane (C) 438.0; formed O-C in dimethyl ether (COC) 349.5, C-H in COC(=O)c1cccc(OCC=O)c1 373.7; ΔH 856.5 - 723.2 = 133.3 kJ/mol